# Conformers (computed, isolated molecules, atoms numbered as in the SMILES, hydrogens last, machine-learned potential, ±0.1 kcal/mol)

## CCO[C@@H]1Cc2ccnnc2CC[C@]1(N)OC

conformer	shape	relative energy (kcal/mol)
1	C1-C2-O3-C4 178°; C2-O3-C4-C5 -88°; C13-C14-N15-H32 -64°; C13-C14-O16-C17 174°	0.00
2	C1-C2-O3-C4 -176°; C2-O3-C4-C5 -70°; C13-C14-N15-H32 -58°; C13-C14-O16-C17 -172°	1.54
3	C1-C2-O3-C4 71°; C2-O3-C4-C5 -110°; C13-C14-N15-H32 -54°; C13-C14-O16-C17 62°	1.72
4	C1-C2-O3-C4 179°; C2-O3-C4-C5 -77°; C13-C14-N15-H32 -48°; C13-C14-O16-C17 54°	2.26

## CCO[C@@H]1Cc2conc2C1

conformer	shape	relative energy (kcal/mol)
1	C1-C2-O3-C4 178°; C2-O3-C4-C5 -166°	0.00
2	C1-C2-O3-C4 180°; C2-O3-C4-C5 61°	1.19
3	C1-C2-O3-C4 82°; C2-O3-C4-C5 -165°	1.25
4	C1-C2-O3-C4 -71°; C2-O3-C4-C5 -144°	2.12
5	C1-C2-O3-C4 71°; C2-O3-C4-C5 -101°	2.22

## CCO[C@@H]1Cc2nc(C)nnc2[C@@H]1NC

conformer	shape	relative energy (kcal/mol)
1	C1-C2-O3-C4 179°; C2-O3-C4-C5 -168°; C12-C13-N14-C15 83°	0.00
2	C1-C2-O3-C4 -175°; C2-O3-C4-C5 -67°; C12-C13-N14-C15 80°	0.08
3	C1-C2-O3-C4 180°; C2-O3-C4-C5 -84°; C12-C13-N14-C15 70°	1.13
4	C1-C2-O3-C4 -74°; C2-O3-C4-C5 -67°; C12-C13-N14-C15 80°	1.37
5	C1-C2-O3-C4 -175°; C2-O3-C4-C5 -146°; C12-C13-N14-C15 76°	1.40

## CCO[C@@H]1Cc2nc(C)nnc2[C@H]1NC

conformer	shape	relative energy (kcal/mol)
1	C1-C2-O3-C4 -179°; C2-O3-C4-C5 -79°; C12-C13-N14-C15 -73°	0.00
2	C1-C2-O3-C4 82°; C2-O3-C4-C5 -164°; C12-C13-N14-C15 -165°	0.14
3	C1-C2-O3-C4 -175°; C2-O3-C4-C5 -71°; C12-C13-N14-C15 -78°	0.17
4	C1-C2-O3-C4 -179°; C2-O3-C4-C5 -167°; C12-C13-N14-C15 -69°	0.41
5	C1-C2-O3-C4 175°; C2-O3-C4-C5 -166°; C12-C13-N14-C15 48°	0.43

## CCO[C@@H]1Cc2nonc2[C@H]1C(C)=O

conformer	shape	relative energy (kcal/mol)
1	C1-C2-O3-C4 -178°; C2-O3-C4-C5 -80°; C10-C11-C12-C13 -76°	0.00
2	C1-C2-O3-C4 179°; C2-O3-C4-C5 -163°; C10-C11-C12-C13 -77°	0.20

## CCO[C@@H]1Cc2occc2CN[C@@H]2CO[C@@H](C(C)=O)C[C@H]21

conformer	shape	relative energy (kcal/mol)
1	C1-C2-O3-C4 -81°; C2-O3-C4-C5 -86°; O15-C16-C17-C18 -11°; N12 on C13 equatorial; C17 on C16 equatorial; C4 on C21 equatorial	0.00
2	C1-C2-O3-C4 71°; C2-O3-C4-C5 -108°; O15-C16-C17-C18 -22°; N12 on C13 equatorial; C17 on C16 equatorial; C4 on C21 equatorial	0.69
3	C1-C2-O3-C4 179°; C2-O3-C4-C5 -86°; O15-C16-C17-C18 -27°	3.91
4	C1-C2-O3-C4 180°; C2-O3-C4-C5 -83°; O15-C16-C17-C18 -164°	4.03